Computed vibrations (gas phase, harmonic)

CS/C=C\C(=O)CN(C)C, C7H13NOS

Harmonic vibrations (cm^-1): 34, 46, 84, 112, 135, 152, 169, 243, 258, 261, 312, 355, 382, 391, 467, 493, 631, 713, 730, 754, 758, 886, 925, 963, 973, 994, 1006, 1071, 1076, 1123, 1159, 1190, 1206, 1230, 1300, 1313, 1355, 1378, 1405, 1445, 1466, 1482, 1484, 1490, 1492, 1505, 1507, 1518, 1579, 1711, 2947, 2952, 2968, 3050, 3054, 3077, 3078, 3124, 3126, 3144, 3150, 3162, 3213
Zero-point energy: 5.254 eV
Entropy at 298.15 K (vibrations below 60 cm^-1 counted as 60): 457.6 J/(mol K)
Rotational constants (GHz): 3.322, 0.460, 0.440

CS/C=C\C(=O)CNC(C)=O, C7H11NO2S

Harmonic vibrations (cm^-1): 32, 44, 49, 69, 72, 83, 154, 156, 211, 214, 284, 299, 343, 438, 497, 561, 565, 622, 648, 680, 741, 746, 774, 844, 968, 981, 993, 1003, 1006, 1012, 1062, 1155, 1197, 1246, 1256, 1280, 1356, 1377, 1401, 1418, 1481, 1482, 1486, 1489, 1498, 1546, 1607, 1712, 1741, 3019, 3048, 3057, 3059, 3144, 3150, 3154, 3156, 3160, 3192, 3622
Zero-point energy: 4.751 eV
Entropy at 298.15 K (vibrations below 60 cm^-1 counted as 60): 490.7 J/(mol K)
Rotational constants (GHz): 1.533, 0.471, 0.363

CS/C=C\C(=O)CSC, C6H10OS2

Harmonic vibrations (cm^-1): 30, 39, 79, 114, 140, 146, 171, 175, 248, 278, 330, 380, 470, 629, 697, 713, 728, 752, 756, 816, 880, 935, 951, 973, 983, 1001, 1014, 1118, 1203, 1236, 1255, 1356, 1365, 1409, 1454, 1474, 1483, 1488, 1490, 1584, 1707, 3048, 3051, 3067, 3136, 3141, 3145, 3150, 3151, 3164, 3199
Zero-point energy: 4.048 eV
Entropy at 298.15 K (vibrations below 60 cm^-1 counted as 60): 449.4 J/(mol K)
Rotational constants (GHz): 2.951, 0.502, 0.489

CS/C=C\C(=O)C[SiH3], C5H10OSSi

Harmonic vibrations (cm^-1): 36, 59, 70, 134, 149, 157, 172, 248, 319, 351, 495, 549, 589, 608, 666, 717, 727, 755, 821, 871, 880, 939, 959, 970, 971, 979, 1003, 1095, 1164, 1211, 1298, 1356, 1389, 1462, 1480, 1490, 1610, 1705, 2257, 2266, 2268, 3056, 3063, 3125, 3152, 3154, 3159, 3186
Zero-point energy: 3.666 eV
Entropy at 298.15 K (vibrations below 60 cm^-1 counted as 60): 432.4 J/(mol K)
Rotational constants (GHz): 2.055, 0.906, 0.683

CS/C=C\C(=O)Cc1ccc(N)cc1, C11H13NOS

Harmonic vibrations (cm^-1): 15, 39, 51, 56, 98, 126, 158, 162, 240, 266, 274, 300, 336, 368, 397, 417, 468, 504, 518, 631, 646, 654, 668, 706, 730, 746, 757, 823, 827, 833, 860, 886, 946, 970, 974, 978, 980, 1005, 1035, 1095, 1144, 1153, 1204, 1218, 1228, 1288, 1305, 1307, 1349, 1356, 1365, 1394, 1472, 1479, 1484, 1490, 1558, 1612, 1633, 1657, 1675, 1705, 3047, 3054, 3099, 3148, 3149, 3156, 3166, 3170, 3182, 3183, 3187, 3564, 3666
Zero-point energy: 5.914 eV
Entropy at 298.15 K (vibrations below 60 cm^-1 counted as 60): 506.3 J/(mol K)
Rotational constants (GHz): 0.810, 0.418, 0.313

CS/C=C/C(=O)Cc1ccncc1, C10H11NOS

Harmonic vibrations (cm^-1): 19, 24, 27, 68, 108, 118, 147, 194, 211, 270, 304, 327, 384, 429, 481, 527, 602, 678, 693, 738, 759, 804, 816, 852, 887, 889, 906, 954, 969, 981, 984, 1005, 1008, 1008, 1092, 1098, 1122, 1206, 1230, 1243, 1262, 1277, 1306, 1331, 1362, 1371, 1446, 1477, 1480, 1491, 1531, 1609, 1614, 1646, 1734, 3057, 3058, 3124, 3155, 3157, 3161, 3170, 3174, 3177, 3189, 3193
Zero-point energy: 5.128 eV
Entropy at 298.15 K (vibrations below 60 cm^-1 counted as 60): 486.5 J/(mol K)
Rotational constants (GHz): 1.218, 0.319, 0.288